## Geometry (computed, gas phase, Å, at the energy minimum)

### O=C(NCCCc1cccc2ccccc12)OB(O)c1ccns1, C17H17BN2O3S

Rotational constants (GHz): 0.578, 0.078, 0.071

41
O=C(NCCCc1cccc2ccccc12)OB(O)c1ccns1 C17H17BN2O3S
H -0.0617 -5.9750 -1.2335
C 1.2732 0.4397 -1.2155
H -0.8036 -3.7392 -4.8111
C -0.9017 -2.6329 -2.9966
H 0.2543 2.6212 4.1625
H -1.5396 0.5608 -0.6362
H 0.8526 0.6225 0.8767
C 1.1308 2.4698 0.1273
C 0.2951 3.6943 4.2642
H -0.1830 -4.8873 0.9415
O 1.1464 5.2339 0.8734
C -0.6361 -2.8194 1.2200
H -0.1698 3.9506 6.4194
C -0.9871 -1.4783 -0.7853
C -0.4923 -3.8833 -0.9441
C -0.7909 -2.6485 -1.5818
O 0.8814 2.8901 1.3950
C -0.9230 -1.5912 0.5847
H -1.1099 -0.7140 1.1933
H -0.2388 -5.8831 -3.6899
C 0.5778 4.5589 3.2275
H 0.2727 -0.1184 -2.9992
C 0.0326 0.4492 -2.0993
S 0.5339 6.1417 3.8558
C -0.2910 -5.0430 -1.7331
C -0.3917 -4.9917 -3.0985
O 1.3677 3.2133 -0.8090
N 1.0853 1.1342 0.0456
C -1.2140 -0.1292 -1.4157
H -1.1570 -1.7124 -3.5006
H 1.5606 -0.5825 -0.9755
H -2.0264 -0.1765 -2.1431
B 0.8901 4.2457 1.7418
H 2.1011 0.9124 -1.7404
C 0.0697 4.4002 5.4665
H -0.1746 1.4741 -2.4093
N 0.1648 5.7176 5.3955
H 1.3155 4.8560 -0.0066
H -0.5933 -2.8660 2.2990
C -0.7082 -3.7729 -3.7349
C -0.4119 -3.9413 0.4695

### O=C(NCCCc1cnsc1)[C@H]1C[C@H]2CCN[C@H]2S1, C13H19N3OS2

Rotational constants (GHz): 0.527, 0.211, 0.193

38
O=C(NCCCc1cnsc1)[C@H]1C[C@H]2CCN[C@H]2S1 C13H19N3OS2
H -0.0225 0.5856 -1.2214
C -0.5374 -0.9865 2.5212
H -2.0333 -3.3978 0.6887
C 1.6967 1.7081 -1.6995
C -1.7484 -1.8471 2.1612
H 1.1955 0.3638 1.2166
C 2.3871 2.8315 -2.2304
H 1.0187 -2.5378 -1.2394
C -1.5183 -2.4406 0.7742
H -0.1610 3.5911 -0.6842
H -0.0324 2.9708 1.7092
C -0.6610 0.4479 1.9988
N 3.7013 2.7487 -2.3113
H 1.9090 3.7397 -2.5735
H -0.8676 -1.2191 -2.2923
C -1.9347 -1.5490 -0.4027
C -0.0007 -2.6743 0.5419
H -1.8302 -2.6463 2.8965
H -1.3545 2.3828 -0.2286
H -0.3093 1.8450 -2.4135
S 4.1750 1.2822 -1.7360
H 1.4809 2.6515 0.8541
N 0.3015 -2.0338 -0.7367
C -0.9541 -1.9501 -1.4894
N 0.4221 0.9795 1.4080
H 2.3962 -0.2358 -0.9508
C 2.6080 0.7366 -1.3703
H -0.4532 -0.8883 3.6040
C -0.2878 2.5491 -0.3815
O -1.6993 1.0681 2.1851
H -1.2505 -2.9110 -1.9282
H -1.8053 -0.4957 -0.1516
H -2.6552 -1.2444 2.2003
H 0.2510 -3.7358 0.5434
C 0.4375 2.3535 0.9452
S 0.8937 -1.9518 1.9628
H -2.9736 -1.7054 -0.6853
C 0.2161 1.6153 -1.4845